Effects of one substituent (computed, isolated molecules, 298.15 K, machine-learned potential, ±0.6 kcal/mol)

**Bond dissociation enthalpy**

| substituent | molecule | product | bond dissociation enthalpy (kcal/mol) |
| --- | --- | --- | --- |
| carbamoyl | CC(C)C(NC(=O)c1ccccc1)C(N)=O | CC(C)C(NC(=O)c1cc[c]cc1)C(N)=O + [H] | 112.9 |
| bromo | CC(C)C(Br)NC(=O)c1ccccc1 | CC(C)C(Br)NC(=O)c1cc[c]cc1 + [H] | 113.1 |
| dimethylamino | CC(C)C(NC(=O)c1ccccc1)N(C)C | CC(C)C(NC(=O)c1cc[c]cc1)N(C)C + [H] | 112.8 |
| hydroxy | CC(C)C(O)NC(=O)c1ccccc1 | CC(C)C(O)NC(=O)c1cc[c]cc1 + [H] | 112.9 |
| vinyl | C=CC(NC(=O)c1ccccc1)C(C)C | C=CC(NC(=O)c1cc[c]cc1)C(C)C + [H] | 112.9 |
| hydroxymethyl | CC(C)C(CO)NC(=O)c1ccccc1 | CC(C)C(CO)NC(=O)c1cc[c]cc1 + [H] | 112.9 |
| trifluoromethyl | CC(C)C(NC(=O)c1ccccc1)C(F)(F)F | CC(C)C(NC(=O)c1cc[c]cc1)C(F)(F)F + [H] | 112.9 |
| ethynyl | C#CC(NC(=O)c1ccccc1)C(C)C | C#CC(NC(=O)c1cc[c]cc1)C(C)C + [H] | 112.9 |
| formyl | CC(C)C(C=O)NC(=O)c1ccccc1 | CC(C)C(C=O)NC(=O)c1cc[c]cc1 + [H] | 112.9 |
| amino | CC(C)C(N)NC(=O)c1ccccc1 | CC(C)C(N)NC(=O)c1cc[c]cc1 + [H] | 112.9 |
| tert-butyl | CC(C)C(NC(=O)c1ccccc1)C(C)(C)C | CC(C)C(NC(=O)c1cc[c]cc1)C(C)(C)C + [H] | 112.8 |
| mercapto | CC(C)C(S)NC(=O)c1ccccc1 | CC(C)C(S)NC(=O)c1cc[c]cc1 + [H] | 112.9 |
| methyl | CC(C)C(C)NC(=O)c1ccccc1 | CC(C)C(C)NC(=O)c1cc[c]cc1 + [H] | 112.8 |
| aminomethyl | CC(C)C(CN)NC(=O)c1ccccc1 | CC(C)C(CN)NC(=O)c1cc[c]cc1 + [H] | 112.7 |
| methoxy | COC(NC(=O)c1ccccc1)C(C)C | COC(NC(=O)c1cc[c]cc1)C(C)C + [H] | 112.9 |
| methylsulfonyl | CC(C)C(NC(=O)c1ccccc1)S(C)(=O)=O | CC(C)C(NC(=O)c1cc[c]cc1)S(C)(=O)=O + [H] | 113.0 |
| acetoxy | CC(=O)OC(NC(=O)c1ccccc1)C(C)C | CC(=O)OC(NC(=O)c1cc[c]cc1)C(C)C + [H] | 112.8 |
| cyano | CC(C)C(C#N)NC(=O)c1ccccc1 | CC(C)C(C#N)NC(=O)c1cc[c]cc1 + [H] | 113.0 |
| methoxycarbonyl | COC(=O)C(NC(=O)c1ccccc1)C(C)C | COC(=O)C(NC(=O)c1cc[c]cc1)C(C)C + [H] | 112.8 |
| chloro | CC(C)C(Cl)NC(=O)c1ccccc1 | CC(C)C(Cl)NC(=O)c1cc[c]cc1 + [H] | 113.0 |

| substituent | molecule | product | bond dissociation enthalpy (kcal/mol) |
| --- | --- | --- | --- |
| methoxy | C=CCC(=O)c1cccc(OC)c1 | [CH2]C=C + COc1cccc([C]=O)c1 | 69.2 |
| acetoxy | C=CCC(=O)c1cccc(OC(C)=O)c1 | [CH2]C=C + CC(=O)Oc1cccc([C]=O)c1 | 69.4 |
| benzyl | C=CCC(=O)c1cccc(Cc2ccccc2)c1 | [CH2]C=C + O=[C]c1cccc(Cc2ccccc2)c1 | 69.1 |
| formyl | C=CCC(=O)c1cccc(C=O)c1 | [CH2]C=C + O=[C]c1cccc(C=O)c1 | 69.6 |
| dimethylamino | C=CCC(=O)c1cccc(N(C)C)c1 | [CH2]C=C + CN(C)c1cccc([C]=O)c1 | 69.0 |
| nitro | C=CCC(=O)c1cccc([N+](=O)[O-])c1 | [CH2]C=C + O=[C]c1cccc([N+](=O)[O-])c1 | 70.3 |
| hydroxymethyl | C=CCC(=O)c1cccc(CO)c1 | [CH2]C=C + O=[C]c1cccc(CO)c1 | 68.9 |
| trifluoromethyl | C=CCC(=O)c1cccc(C(F)(F)F)c1 | [CH2]C=C + O=[C]c1cccc(C(F)(F)F)c1 | 69.6 |
| aminomethyl | C=CCC(=O)c1cccc(CN)c1 | [CH2]C=C + NCc1cccc([C]=O)c1 | 68.9 |
| mercapto | C=CCC(=O)c1cccc(S)c1 | [CH2]C=C + O=[C]c1cccc(S)c1 | 69.3 |
| methyl | C=CCC(=O)c1cccc(C)c1 | [CH2]C=C + Cc1cccc([C]=O)c1 | 68.9 |
| vinyl | C=CCC(=O)c1cccc(C=C)c1 | [CH2]C=C + C=Cc1cccc([C]=O)c1 | 69.0 |
| chloro | C=CCC(=O)c1cccc(Cl)c1 | [CH2]C=C + O=[C]c1cccc(Cl)c1 | 69.4 |
| tert-butyl | C=CCC(=O)c1cccc(C(C)(C)C)c1 | [CH2]C=C + CC(C)(C)c1cccc([C]=O)c1 | 68.9 |
| cyclopropyl | C=CCC(=O)c1cccc(C2CC2)c1 | [CH2]C=C + O=[C]c1cccc(C2CC2)c1 | 69.0 |
| ethyl | C=CCC(=O)c1cccc(CC)c1 | [CH2]C=C + CCc1cccc([C]=O)c1 | 68.9 |
| hydroxy | C=CCC(=O)c1cccc(O)c1 | [CH2]C=C + O=[C]c1cccc(O)c1 | 69.4 |
| methoxycarbonyl | C=CCC(=O)c1cccc(C(=O)OC)c1 | [CH2]C=C + COC(=O)c1cccc([C]=O)c1 | 69.4 |
| isopropyl | C=CCC(=O)c1cccc(C(C)C)c1 | [CH2]C=C + CC(C)c1cccc([C]=O)c1 | 68.9 |
| cyano | C=CCC(=O)c1cccc(C#N)c1 | [CH2]C=C + N#Cc1cccc([C]=O)c1 | 69.8 |

**Deprotonation enthalpy**

| substituent | molecule | product | deprotonation enthalpy (kcal/mol) |
| --- | --- | --- | --- |
| 2-thienyl | CP(C)NC(C(=O)O)c1cccs1 | CP(C)N[C-](C(=O)O)c1cccs1 | 342.9 |
| benzyl | CP(C)NC(Cc1ccccc1)C(=O)O | CP(C)N[C-](Cc1ccccc1)C(=O)O | 358.3 |
| H | CP(C)NCC(=O)O | CP(C)N[CH-]C(=O)O | 360.8 |
| carbamoyl | CP(C)NC(C(N)=O)C(=O)O | CP(C)N[C-](C(N)=O)C(=O)O | 337.2 |
| cyano | CP(C)NC(C#N)C(=O)O | CP(C)N[C-](C#N)C(=O)O | 332.4 |
| trifluoromethyl | CP(C)NC(C(=O)O)C(F)(F)F | CP(C)N[C-](C(=O)O)C(F)(F)F | 347.0 |
| 4-nitrophenyl | CP(C)NC(C(=O)O)c1ccc([N+](=O)[O-])cc1 | CP(C)N[C-](C(=O)O)c1ccc([N+](=O)[O-])cc1 | 330.2 |
| difluoromethyl | CP(C)NC(C(=O)O)C(F)F | CP(C)N[C-](C(=O)O)C(F)F | 346.2 |
| phenyl | CP(C)NC(C(=O)O)c1ccccc1 | CP(C)N[C-](C(=O)O)c1ccccc1 | 346.0 |